# Tautomeric equilibria (calculated, isolated molecules, 298.15 K, ±0.014 eV)

| tautomer A | tautomer B | ΔH (A to B) (eV) | ΔG (A to B) (eV) | B at equilibrium (%) |
| --- | --- | --- | --- | --- |
| NC1=COCC1=O | Nc1cocc1O | 0.264 | 0.245 | <1 |
| N=C1COC=C1O | Nc1cocc1O | -0.158 | -0.191 | >99 |
| N=C1COCC1=O | Nc1cocc1O | -0.146 | -0.169 | >99 |
| N=C1COCC1=S | Nc1cocc1S | -0.619 | -0.632 | >99 |
| N=C1COC=C1S | Nc1cocc1S | -0.274 | -0.277 | >99 |
| NC1=COCC1=S | Nc1cocc1S | -0.147 | -0.161 | >99 |